## Effects of one substituent, calculated (gas phase, 298.15 K, machine-learned potential, ±0.02 eV)

### Bond dissociation enthalpy

substituent: molecule, product, bond dissociation enthalpy (eV)
- benzyl: CC(=O)Cc1ccc(Cc2ccccc2)s1, CC(=O)Cc1c[c]c(Cc2ccccc2)s1 + [H], 4.994
- aminomethyl: CC(=O)Cc1ccc(CN)s1, CC(=O)Cc1c[c]c(CN)s1 + [H], 4.997
- hydroxymethyl: CC(=O)Cc1ccc(CO)s1, CC(=O)Cc1c[c]c(CO)s1 + [H], 5.000
- H: 2-(2-oxopropyl)thiophene (CC(=O)Cc1cccs1), CC(=O)Cc1c[c]cs1 + [H], 5.007
- amino: CC(=O)Cc1ccc(N)s1, CC(=O)Cc1c[c]c(N)s1 + [H], 5.032
- nitro: CC(=O)Cc1ccc([N+](=O)[O-])s1, CC(=O)Cc1c[c]c([N+](=O)[O-])s1 + [H], 5.130

- methoxycarbonyl: COC(=O)COC(=O)CC(=O)O, COC(=O)COC(=O)[CH]C(=O)O + [H], 4.019
- isopropyl: CC(C)COC(=O)CC(=O)O, CC(C)COC(=O)[CH]C(=O)O + [H], 4.034
- methyl: CCOC(=O)CC(=O)O, CCOC(=O)[CH]C(=O)O + [H], 4.036
- cyclopropyl: O=C(O)CC(=O)OCC1CC1, O=C(O)[CH]C(=O)OCC1CC1 + [H], 4.038
- phenyl: O=C(O)CC(=O)OCc1ccccc1, O=C(O)[CH]C(=O)OCc1ccccc1 + [H], 4.041
- mercapto: O=C(O)CC(=O)OCS, O=C(O)[CH]C(=O)OCS + [H], 4.041
- ethynyl: C#CCOC(=O)CC(=O)O, C#CCOC(=O)[CH]C(=O)O + [H], 4.044
- methylthio: CSCOC(=O)CC(=O)O, CSCOC(=O)[CH]C(=O)O + [H], 4.047
- tert-butyl: CC(C)(C)COC(=O)CC(=O)O, CC(C)(C)COC(=O)[CH]C(=O)O + [H], 4.054
- carboxy: O=C(O)COC(=O)CC(=O)O, O=C(O)[CH]C(=O)OCC(=O)O + [H], 4.059
- acetyl: CC(=O)COC(=O)CC(=O)O, CC(=O)COC(=O)[CH]C(=O)O + [H], 4.060
- chloro: O=C(O)CC(=O)OCCl, O=C(O)[CH]C(=O)OCCl + [H], 4.063
- bromo: O=C(O)CC(=O)OCBr, O=C(O)[CH]C(=O)OCBr + [H], 4.064
- fluoro: O=C(O)CC(=O)OCF, O=C(O)[CH]C(=O)OCF + [H], 4.066
- trifluoromethyl: O=C(O)CC(=O)OCC(F)(F)F, O=C(O)[CH]C(=O)OCC(F)(F)F + [H], 4.088
- aminomethyl: NCCOC(=O)CC(=O)O, NCCOC(=O)[CH]C(=O)O + [H], 4.096
- cyano: N#CCOC(=O)CC(=O)O, N#CCOC(=O)[CH]C(=O)O + [H], 4.098
- nitro: O=C(O)CC(=O)OC[N+](=O)[O-], O=C(O)[CH]C(=O)OC[N+](=O)[O-] + [H], 4.113
- acetamido: CC(=O)NCOC(=O)CC(=O)O, CC(=O)NCOC(=O)[CH]C(=O)O + [H], 4.165
- carbamoyl: NC(=O)COC(=O)CC(=O)O, NC(=O)COC(=O)[CH]C(=O)O + [H], 4.204

### Proton affinity

substituent: molecule, product, proton affinity (eV)
- trifluoromethyl: COCC(OC(C)=O)C(F)(F)F, COCC(OC(C)=[OH+])C(F)(F)F, 8.418
- phenyl: COCC(OC(C)=O)c1ccccc1, COCC(OC(C)=[OH+])c1ccccc1, 8.990
- hydroxy: COCC(O)OC(C)=O, COCC(O)OC(C)=[OH+], 9.023
- acetoxy: COCC(OC(C)=O)OC(C)=O, COCC(OC(C)=O)OC(C)=[OH+], 9.089
- H: COCCOC(C)=O, COCCOC(C)=[OH+], 9.202
- ethyl: CCC(COC)OC(C)=O, CCC(COC)OC(C)=[OH+], 9.303